Reaction enthalpies from bond strengths, calculated (isolated molecules, 298.15 K, bond dissociation enthalpies in kcal/mol, from a machine-learned potential, ±0.5 kcal/mol)

O=C(O)CC(O)Cl + F -> OC(Cl)CF + O=CO; broken C-C in O=C(O)CC(O)Cl 94.0, F-H in F 136.3; formed C-F in OC(Cl)CF 111.0, C-H in O=CO 98.4; ΔH 230.3 - 209.4 = 20.9 kcal/mol